Reaction energies, calculated (gas phase, 298.15 K, machine-learned potential, ±3 kJ/mol):

reaction,type,ΔH (kJ/mol),Gibbs energy of reaction (kJ/mol)
CSc1ccc(S)nc1 + ClCl (chlorine) -> CSc1cnc(S)c(Cl)c1 + Cl (hydrogen chloride),chlorination of the aromatic ring,-120,-115